## Computed heats of reaction (gas phase, 298.15 K, from a machine-learned potential, ±0.8 kcal/mol)

reaction	type	ΔH (kcal/mol)
CC(C)CC=Cc1cccc(Cl)c1 + 1,3-butadiene, C=CC=C → CC(C)CC1CC=CCC1c1cccc(Cl)c1	Diels-Alder reaction with 1,3-butadiene	-36.8
CC(C)CC=Cc1cccc(Cl)c1 + water, O → CC(C)CCC(O)c1cccc(Cl)c1	addition of water to the C=C bond	-7.0
CC(C)CC=Cc1cccc(Cl)c1 + chlorine, ClCl → CC(C)(Cl)CC=Cc1cccc(Cl)c1 + hydrogen chloride, Cl	chlorination of a saturated carbon	-33.4
CC(C)CC=Cc1cccc(Cl)c1 + nitric acid, O[N+](=O)[O-] → CC(C)CC=Cc1ccc([N+](=O)[O-])c(Cl)c1 + water, O	nitration of the aromatic ring with nitric acid	-23.7